Proton affinities, calculated (gas phase, 298.15 K, ±0.5 kcal/mol)

**CC(CN(C)C)C(=O)O**

| ion formed | atom | proton affinity (kcal/mol) |
| --- | --- | --- |
| CC(C[NH+](C)C)C(=O)O | N | 232.9 |

**CC(CN(C)C)C(C)(C)C**

| ion formed | atom | proton affinity (kcal/mol) |
| --- | --- | --- |
| CC(C[NH+](C)C)C(C)(C)C | N | 233.1 |

**CC(CN(C)C)C(F)(F)F**

| ion formed | atom | proton affinity (kcal/mol) |
| --- | --- | --- |
| CC(C[NH+](C)C)C(F)(F)F | N | 225.8 |

**CC(CN(C)C)O[N+](=O)[O-]**

| ion formed | atom | proton affinity (kcal/mol) |
| --- | --- | --- |
| CC(C[NH+](C)C)O[N+](=O)[O-] | N | 225.3 |